# Electron affinities of radicals, calculated (isolated molecules, 298.15 K, ±0.02 eV)

{"radical": "C[C](C#N)c1ccc(C)cc1", "anion": "Cc1ccc([C-](C)C#N)cc1", "electron_affinity_ev": 1.745}